## Tautomers, computed (gas phase, 298.15 K, ±0.6 kcal/mol)

tautomer A: tautomer B, ΔH (A to B) (kcal/mol), ΔG (A to B) (kcal/mol), B at equilibrium (%)
- COC(=O)C=C(O)c1cccc(Cl)c1: COC(=O)CC(=O)c1cccc(Cl)c1, 2.5, 1.8, 5